# Calculated vibrations (gas phase, harmonic)

## C#C[C@H]1CO[C@H](C=O)C1, C7H8O2

Frequencies (harmonic, cm-1): 42, 89, 118, 142, 225, 298, 378, 488, 506, 519, 593, 653, 658, 694, 844, 896, 902, 968, 994, 1054, 1063, 1104, 1117, 1140, 1195, 1261, 1279, 1302, 1321, 1349, 1362, 1397, 1406, 1500, 1530, 1782, 2179, 2957, 3028, 3030, 3053, 3083, 3127, 3147, 3464
Zero-point energy: 354 kJ/mol
Entropy at 298.15 K (vibrations below 60 cm^-1 counted as 60): 387.2 J/(mol K)
Rotational constants (GHz): 3.478, 1.039, 0.871

## O=C(N[C@@H]1C[C@@H](/C=C\c2cccc3ccccc23)C1)c1cscn1, C20H18N2OS

Frequencies (harmonic, cm-1): 10, 14, 19, 35, 47, 74, 78, 94, 129, 140, 177, 186, 220, 243, 270, 289, 331, 382, 400, 411, 423, 466, 474, 485, 492, 506, 512, 548, 586, 590, 633, 635, 638, 668, 708, 737, 750, 761, 764, 794, 794, 796, 806, 816, 830, 851, 861, 869, 879, 894, 908, 930, 936, 945, 955, 973, 989, 997, 999, 1005, 1011, 1031, 1053, 1090, 1093, 1099, 1146, 1161, 1170, 1176, 1185, 1205, 1212, 1229, 1239, 1256, 1264, 1270, 1280, 1288, 1292, 1294, 1335, 1351, 1370, 1389, 1406, 1418, 1453, 1461, 1471, 1476, 1497, 1502, 1535, 1550, 1590, 1627, 1634, 1668, 1688, 1739, 3051, 3059, 3107, 3113, 3121, 3128, 3134, 3156, 3174, 3175, 3183, 3186, 3199, 3200, 3208, 3233, 3272, 3596
Zero-point energy: 881 kJ/mol
Entropy at 298.15 K (vibrations below 60 cm^-1 counted as 60): 620.1 J/(mol K)
Rotational constants (GHz): 0.829, 0.060, 0.058